Bonds broken and formed, calculated (isolated molecules, 298.15 K, bond dissociation enthalpies in kJ/mol, ±2 kJ/mol)

C=CC1CCC(C(F)F)C1=O + ClCl → C=CC1CC(Cl)C(C(F)F)C1=O + Cl
Broken: C-H in C=CC1CCC(C(F)F)C1=O 416.8, Cl-Cl in ClCl 242.0
Formed: C-Cl in C=CC1CC(Cl)C(C(F)F)C1=O 347.8, H-Cl in Cl 431.1
ΔH = 658.8 - 778.9 = -120.1 kJ/mol